Isomers (computed, gas phase, 298.15 K)

**C13H24N4O2 (±1.2 kJ/mol)**

isomer,ΔH relative to the lowest isomer listed (kJ/mol)
CCC/C=C(/C)[C@@](CCO)(COCC)c1nn[nH]n1,9.5
CCC/C=C(\C)[C@@](CCO)(COCC)c1nn[nH]n1,0.0

**C8H12N2O2 (±2 kJ/mol)**

isomer,ΔH relative to the lowest isomer listed (kJ/mol)
C=C[C@@H](N/C=C\C1CC1)[N+](=O)[O-],384.2
COC(=O)/C=C/N(C)CCC#N,0.0

**C6H9BO2 (±1.7 kJ/mol)**

isomer,ΔH relative to the lowest isomer listed (kJ/mol)
OB(O)C=C=CC1CC1,93.3
C#CC/C(C)=C\B(O)O,79.7
C=CCC=C=CB(O)O,71.6
C=C(C)C=C=CB(O)O,40.1
C=C/C=C/C=C/B(O)O,0.0

**C9H15NO (±0.9 kJ/mol)**

isomer,ΔH relative to the lowest isomer listed (kJ/mol)
NC(=O)[C@@H]1CCC[C@@H]1C1CC1,4.0
NC(=O)[C@@H]1CCC[C@H]1C1CC1,0.0